**Vibrations of N#CCC[C@H]([SiH3])Br, C4H8BrNSi, computed (gas phase, harmonic)**

Harmonic vibrations (cm^-1): 40, 82, 142, 166, 172, 210, 299, 348, 373, 493, 568, 630, 674, 787, 834, 887, 937, 957, 961, 998, 1024, 1102, 1148, 1196, 1233, 1314, 1366, 1391, 1478, 1480, 2245, 2267, 2286, 2297, 3035, 3071, 3082, 3099, 3121
Zero-point energy: 2.963 eV
Entropy at 298.15 K (vibrations below 60 cm^-1 counted as 60): 403.5 J/(mol K)
Rotational constants (GHz): 1.702, 0.942, 0.708